# Acidities, calculated (isolated molecules, 298.15 K, ±2 kJ/mol)

## COC(=O)CN=C(CS)OC

ion formed,atom,deprotonation enthalpy (kJ/mol)
COC(=O)CN=C(C[S-])OC,S,1438
COC(=O)[CH-]N=C(CS)OC,C,1493

## NCc1nc(Cl)co1

ion formed,atom,deprotonation enthalpy (kJ/mol)
[NH-]Cc1nc(Cl)co1,N,1608

## CS(=O)(=O)CC(N)CC=O

ion formed,atom,deprotonation enthalpy (kJ/mol)
CS(=O)(=O)CC(N)[CH-]C=O,C,1451
CS(=O)(=O)[CH-]C(N)CC=O,C,1505
[CH2-]S(=O)(=O)CC(N)CC=O,C,1509
CS(=O)(=O)CC([NH-])CC=O,N,1551

## CC(=O)Oc1ccc2cc(S)oc2c1

ion formed,atom,deprotonation enthalpy (kJ/mol)
CC(=O)Oc1ccc2cc([S-])oc2c1,S,1361
[CH2-]C(=O)Oc1ccc2cc(S)oc2c1,C,1502

## C=CC(=O)CB(O)O

ion formed,atom,deprotonation enthalpy (kJ/mol)
C=CC(=O)[CH-]B(O)O,C,1431
C=CC(=O)CB([O-])O,O,1470

## COC(=O)C(CO)C(O)c1snc(C(=O)Oc2cnsn2)c1F

ion formed,atom,deprotonation enthalpy (kJ/mol)
COC(=O)[C-](CO)C(O)c1snc(C(=O)Oc2cnsn2)c1F,C,1417
COC(=O)C(CO)C([O-])c1snc(C(=O)Oc2cnsn2)c1F,O,1420

## CS(=O)C(F)Cl

ion formed,atom,deprotonation enthalpy (kJ/mol)
CS(=O)[C-](F)Cl,C,1508
[CH2-]S(=O)C(F)Cl,C,1520

## O=C(Nc1cccc([N+](=O)[O-])c1)c1ccc2nc[nH]c2c1

ion formed,atom,deprotonation enthalpy (kJ/mol)
O=C(Nc1cccc([N+](=O)[O-])c1)c1ccc2nc[n-]c2c1,N,1367
O=C([N-]c1cccc([N+](=O)[O-])c1)c1ccc2nc[nH]c2c1,N,1388

## CSCCOS(C)(=O)=O

ion formed,atom,deprotonation enthalpy (kJ/mol)
[CH2-]S(=O)(=O)OCCSC,C,1506